# Electron affinities of radicals, computed (isolated molecules, 298.15 K, from a machine-learned potential, ±0.5 kcal/mol)

| radical | anion | electron affinity (kcal/mol) |
| --- | --- | --- |
| FC(F)(F)N1CCOC([S])C1 | FC(F)(F)N1CCOC([S-])C1 | 59.7 |